# Conformers (computed, isolated molecules, atoms numbered as in the SMILES, hydrogens last, from a machine-learned potential, ±0.004 eV)

## CN(C)CSCBr

conformer: shape | energy above the lowest (eV)
1: C1-N2-C4-S5 -162°; N2-C4-S5-C6 60°; C4-S5-C6-Br7 69° | 0.000
2: C1-N2-C4-S5 -64°; N2-C4-S5-C6 93°; C4-S5-C6-Br7 69° | 0.026
3: C1-N2-C4-S5 -64°; N2-C4-S5-C6 -177°; C4-S5-C6-Br7 71° | 0.077
4: C1-N2-C4-S5 -168°; N2-C4-S5-C6 55°; C4-S5-C6-Br7 -97° | 0.114
5: C1-N2-C4-S5 170°; N2-C4-S5-C6 103°; C4-S5-C6-Br7 71° | 0.145

## CN(C)CSCC(F)(F)F

1: C1-N2-C4-S5 -72°; N2-C4-S5-C6 -57°; C4-S5-C6-C7 -85°; S5-C6-C7-F8 179° | 0.000
2: C1-N2-C4-S5 -65°; N2-C4-S5-C6 97°; C4-S5-C6-C7 87°; S5-C6-C7-F8 60° | 0.023
3: C1-N2-C4-S5 -69°; N2-C4-S5-C6 -57°; C4-S5-C6-C7 122°; S5-C6-C7-F8 -64° | 0.071
4: C1-N2-C4-S5 66°; N2-C4-S5-C6 -148°; C4-S5-C6-C7 -79°; S5-C6-C7-F8 179° | 0.072

## CN(C)CSCC(F)F

1: C1-N2-C4-S5 163°; N2-C4-S5-C6 -59°; C4-S5-C6-C7 -84°; S5-C6-C7-F8 69° | 0.000
2: C1-N2-C4-S5 -70°; N2-C4-S5-C6 -65°; C4-S5-C6-C7 87°; S5-C6-C7-F8 -177° | 0.020
3: C1-N2-C4-S5 70°; N2-C4-S5-C6 61°; C4-S5-C6-C7 87°; S5-C6-C7-F8 69° | 0.055
4: C1-N2-C4-S5 -65°; N2-C4-S5-C6 156°; C4-S5-C6-C7 79°; S5-C6-C7-F8 176° | 0.058
5: C1-N2-C4-S5 -64°; N2-C4-S5-C6 96°; C4-S5-C6-C7 87°; S5-C6-C7-F8 69° | 0.065

## CN(C)CSCC1CCC1

1: C1-N2-C4-S5 -70°; N2-C4-S5-C6 -58°; C4-S5-C6-C7 -75°; S5-C6-C7-C8 -179° | 0.000
2: C1-N2-C4-S5 167°; N2-C4-S5-C6 -58°; C4-S5-C6-C7 -67°; S5-C6-C7-C8 -65° | 0.002
3: C1-N2-C4-S5 -171°; N2-C4-S5-C6 64°; C4-S5-C6-C7 -87°; S5-C6-C7-C8 -169° | 0.014
4: C1-N2-C4-S5 -63°; N2-C4-S5-C6 98°; C4-S5-C6-C7 89°; S5-C6-C7-C8 -73° | 0.017
5: C1-N2-C4-S5 -167°; N2-C4-S5-C6 64°; C4-S5-C6-C7 -151°; S5-C6-C7-C8 70° | 0.024